Isomers, computed (gas phase, 298.15 K, ±0.9 kJ/mol)

**C7H11NO3**

isomer: relative enthalpy (kJ/mol)
C/N=C(/CC(C)=O)OC(C)=O: 0.0
C/N=C(\CC(C)=O)OC(C)=O: 15.6

**C7H4BrN3O2S2**

COC(=O)[C@@H]1Sc2nsnc2[C@]1(Br)C#N: 0.0
COC(=O)[C@@H]1Sc2nsnc2[C@@]1(Br)C#N: 1.1

**C8H13BrN2O4S**

OCC[C@@H](CO)[C@@H](CO)Oc1nc(Br)ns1: 0.0
OCC[C@@H](CO)[C@H](CO)Oc1nc(Br)ns1: 8.8

**C6H10O**

C=CC/C(O)=C/C: 0.0
C=CC/C(O)=C\C: 8.1

**C8H17NO2**

CCO[C@@H]1OCC[C@@H](C)[C@@H]1N: 0.0
CCO[C@@H]1OCC[C@H](C)[C@H]1N: 3.2
CCO[C@@H]1OCC[C@H](C)[C@@H]1N: 6.8
CCO[C@@H]1OCC[C@@H](C)[C@H]1N: 9.1

**C6H8F2O3**

CC(=O)O/C=C(\O)CC(F)F: 0.0
CC(=O)O/C=C(/O)CC(F)F: 13.9